# Tautomers, computed (gas phase, 298.15 K, from a machine-learned potential, ±0.4 kcal/mol)

tautomer A: tautomer B; ΔH (A to B) (kcal/mol); ΔG (A to B) (kcal/mol); B at equilibrium (%)
CC(=O)OCC(C)O: C=C(O)OCC(C)O; 26.4; 27.3; <1
CC(=O)OCC(C)ON=O: C=C(O)OCC(C)ON=O; 26.7; 26.9; <1
CC(=O)OCC(C)P(C)(C)=O: C=C(O)OCC(C)P(C)(C)=O; 23.6; 24.4; <1
CC(=O)OCC(C)S: C=C(O)OCC(C)S; 26.0; 26.5; <1
CC(=O)OCC(C)[N+](=O)[O-]: C=C(O)OCC(C)[N+](=O)[O-]; 26.7; 27.0; <1
CC(=O)OCC(C)[N+](=O)[O-]: CC(=O)OCC(C)=[N+]([O-])O; 12.8; 12.5; <1
CC(=O)OCC(C)[N+](=O)[O-]: C=C(O)OCC(C)=[N+]([O-])O; 38.6; 39.2; <1
CC(Br)C[N+](=O)[O-]: CC(Br)C=[N+]([O-])O; 11.6; 11.4; <1
CC(C#N)CC(N)=O: CC(C#N)CC(=N)O; 12.9; 13.4; <1
CC(C#N)CC(N)=O: CC(C#N)C=C(N)O; 23.1; 23.7; <1
CC(C)C(=O)N=[N+]=[N-]: CC(C)=C(O)N=[N+]=[N-]; 19.7; 18.7; <1